Isomers (calculated, isolated molecules, 298.15 K)

C17H31N2OPS (±0.014 eV):

isomer: enthalpy above the lowest of these (eV)
CC[P@@](CNC)[C@@]12CC[C@@H]1[C@H](C(=O)NC1CCCCC1)CS2: 0.000
CC[P@@](CNC)[C@@]12CC[C@H]1[C@H](C(=O)NC1CCCCC1)CS2: 1.125
CC[P@@](CNC)[C@]12CC[C@@H]1[C@@H](C(=O)NC1CCCCC1)CS2: 1.177

C10H11N5 (±0.011 eV):

NC/C(=C/c1ccccn1)c1ncn[nH]1: 0.000
NC/C(=C\c1ccccn1)c1ncn[nH]1: 0.086

C15H31BN2O3Si (±0.014 eV):

C[C@@H]([C@@H](O)B(O)O)[C@]12C[C@@H]3CCNC[C@]3(N)[C@@]1([Si](C)(C)C)C2: 0.000
C[C@@H]([C@@H](O)B(O)O)[C@@]12C[C@@H]3CCNC[C@]3(N)[C@]1([Si](C)(C)C)C2: 0.272

C5H8FNO3 (±0.02 eV):

NC(=O)[C@@H](F)CCC(=O)O: 0.000
CC(=O)N[C@@H](CF)C(=O)O: 0.319
CN(CF)C(=O)CC(=O)O: 0.542
NC(=O)CC(=O)OCCF: 0.554
CC(=O)NCC(=O)OCF: 0.603
COC(=O)CC(=O)NCF: 0.647
O=C(O)N1CCO[C@@H](F)C1: 0.705
N=C(CCC(=O)O)OCF: 0.935
CC(=O)COC(=O)[C@@H](N)F: 1.139
N=C(CCF)OCC(=O)O: 1.166

C4H12O3SSi (±0.018 eV):

C[Si](C)(C)CS(=O)(=O)O: 0.000
CS(=O)(=O)[C@@H](CO)C[SiH3]: 1.941
CS(=O)(=O)C[C@@H]([SiH3])CO: 1.997
COC[SiH2]CS(C)(=O)=O: 2.197
COCC[SiH2]S(C)(=O)=O: 2.256
CO[C@@](O)(C[SiH3])[S@](C)=O: 2.520

C10H13BO2 (±0.02 eV):

Cc1ccc([C@@H]2C[C@H]2B(O)O)cc1: 0.000
OB(O)[C@@H]1C[C@H]1Cc1ccccc1: 0.125
O=C(O)CCBCc1ccccc1: 2.346

C18H22N2O2S2 (±0.015 eV):

ONC[C@@H]1O[C@@H]2CC[C@@]3(C#Cc4ccccc4)SCN[C@H]3[C@H]2CS1: 0.000
ONC[C@@H]1O[C@@H]2CC[C@@]3(C#Cc4ccccc4)SCN[C@H]3[C@@H]2CS1: 0.016
ONC[C@@H]1O[C@@H]2CC[C@@]3(C#Cc4ccccc4)SCN[C@@H]3[C@H]2CS1: 0.023
ONC[C@@H]1O[C@@H]2CC[C@@]3(C#Cc4ccccc4)SCN[C@@H]3[C@@H]2CS1: 0.139

C13H23N (±0.01 eV):

CC(C)(C)[C@@H]1C[C@@H]2CC[C@H]3CCN[C@]321: 0.000
CC(C)(C)[C@@H]1C[C@@H]2CC[C@@H]3CCN[C@]321: 0.787
CC(C)(C)[C@@H]1C[C@@H]2CC[C@@H]3CCN[C@@]321: 1.018
CC(C)(C)[C@@H]1C[C@@H]2CC[C@H]3CCN[C@@]321: 3.190